## Isomers of C10H15BN4O3 (computed, isolated molecules, 298.15 K, ±1.2 kJ/mol)

{"isomer": "O=C(N[C@H]1CCCC[C@@H]1B(O)O)c1cncnn1", "delta_h_relative_to_the_lowest_isomer_listed_kj_per_mol": 3}
{"isomer": "O=C(N[C@H]1CCCC[C@H]1B(O)O)c1cncnn1", "delta_h_relative_to_the_lowest_isomer_listed_kj_per_mol": 0}